Bond dissociation enthalpies, calculated (isolated molecules, 298.15 K, some bonds left out, from a machine-learned potential, ±0.5 kcal/mol)

**N#CCSC(=O)CF**

bond	radicals formed	bond dissociation enthalpy (kcal/mol)
C-S	[CH2]C#N + O=C([S])CF	66.8
C-S	N#CC[S] + O=[C]CF	76.5
C-C	N#CCS[C]=O + [CH2]F	83.0
C-H	N#C[CH]SC(=O)CF + [H]	87.8
C-H	N#CCSC(=O)[CH]F + [H]	92.9
C-F	[CH2]C(=O)SCC#N + [F]	104.1
C-C	[C]#N + [CH2]SC(=O)CF	110.6

**CS(=O)(=O)c1coc(C(N)=O)n1**

bond	radicals formed	bond dissociation enthalpy (kcal/mol)
C-S	[CH3] + NC(=O)c1nc([S](=O)=O)co1	74.2
C-S	C[S](=O)=O + NC(=O)c1n[c]co1	85.5
C-N	CS(=O)(=O)c1coc([C]=O)n1 + [NH2]	104.6
C-H	[CH2]S(=O)(=O)c1coc(C(N)=O)n1 + [H]	104.9
C-C	CS(=O)(=O)c1co[c]n1 + N[C]=O	107.5
N-H	CS(=O)(=O)c1coc(C([NH])=O)n1 + [H]	116.6
C-H	CS(=O)(=O)c1[c]oc(C(N)=O)n1 + [H]	124.0

**C1CCC23CSCOC2COCC3C1**

bond	radicals formed	bond dissociation enthalpy (kcal/mol)
C-H	[CH]1OC2COCC3CCCCC32CS1 + [H]	92.1
C-H	[CH]1SCOC2COCC3CCCCC132 + [H]	93.7
C-H	[CH]1OCC2CCCCC23CSCOC13 + [H]	96.7
C-H	C1CCC23CSCO[C]2COCC3C1 + [H]	97.1
C-H	[CH]1CCCC2COCC3OCSCC123 + [H]	97.8
C-H	[CH]1OCC2OCSCC23CCCCC13 + [H]	98.1
C-H	C1CCC23CSCOC2COC[C]3C1 + [H]	98.5
C-H	[CH]1CCC2COCC3OCSCC23C1 + [H]	99.0
C-H	[CH]1CCC23CSCOC2COCC3C1 + [H]	100.6
C-H	[CH]1CCCC23CSCOC2COCC13 + [H]	101.0

**C=CC(O)OC=CO**

bond	radicals formed	bond dissociation enthalpy (kcal/mol)
C-O	C=C[CH]O + [O]C=CO	40.2
O-H	C=CC(O)OC=C[O] + [H]	75.2
C-H	C=C[C](O)OC=CO + [H]	84.0
C-O	C=C[CH]OC=CO + [OH]	84.3
C-C	[CH]=C + O[CH]OC=CO	99.2
C-O	C=CC([O])O + [CH]=CO	99.7
O-H	C=CC([O])OC=CO + [H]	107.3
C-O	[CH]=COC(O)C=C + [OH]	110.3
C-H	C=[C]C(O)OC=CO + [H]	110.6
C-H	C=CC(O)O[C]=CO + [H]	110.9
C-H	[CH]=CC(O)OC=CO + [H]	111.6

**CC(C)(C)N1C=CCC1**

bond	radicals formed	bond dissociation enthalpy (kcal/mol)
C-N	C[C](C)C + C1=C[N]CC1	63.1
C-C	[CH3] + C[C](C)N1C=CCC1	80.4
C-H	CC(C)(C)N1C=C[CH]C1 + [H]	80.5
C-H	CC(C)(C)N1[CH]CC=C1 + [H]	89.0
C-H	[CH2]C(C)(C)N1C=CCC1 + [H]	102.0
C-H	CC(C)(C)N1[C]=CCC1 + [H]	114.3
C-H	CC(C)(C)N1C=[C]CC1 + [H]	116.5

**O=C(O)Cc1ncccn1**

bond	radicals formed	bond dissociation enthalpy (kcal/mol)
C-C	O=[C]O + [CH2]c1ncccn1	82.1
C-H	O=C(O)[CH]c1ncccn1 + [H]	87.4
C-C	[CH2]C(=O)O + [c]1ncccn1	97.1
C-H	O=C(O)Cc1n[c]ccn1 + [H]	106.9
C-O	O=[C]Cc1ncccn1 + [OH]	109.0
O-H	[O]C(=O)Cc1ncccn1 + [H]	109.9
C-H	O=C(O)Cc1nc[c]cn1 + [H]	114.8

**COC(=O)CNS(=O)(=O)CCO**

bond	radicals formed	bond dissociation enthalpy (kcal/mol)
N-S	COC(=O)C[NH] + O=[S](=O)CCO	74.5
C-S	COC(=O)CN[S](=O)=O + [CH2]CO	76.2
C-N	[CH2]C(=O)OC + [NH]S(=O)(=O)CCO	84.3
C-H	COC(=O)[CH]NS(=O)(=O)CCO + [H]	85.7
C-C	CO[C]=O + [CH2]NS(=O)(=O)CCO	88.7
C-O	[CH3] + [O]C(=O)CNS(=O)(=O)CCO	89.9
C-C	[CH2]S(=O)(=O)NCC(=O)OC + [CH2]O	90.3
C-H	COC(=O)CNS(=O)(=O)C[CH]O + [H]	93.6
C-O	[CH2]CS(=O)(=O)NCC(=O)OC + [OH]	94.3
C-H	[CH2]OC(=O)CNS(=O)(=O)CCO + [H]	98.2
C-H	COC(=O)CNS(=O)(=O)[CH]CO + [H]	100.7
C-O	C[O] + O=[C]CNS(=O)(=O)CCO	101.2
N-H	COC(=O)C[N]S(=O)(=O)CCO + [H]	104.1
O-H	COC(=O)CNS(=O)(=O)CC[O] + [H]	107.6

**CC(=O)Cc1cccc(-c2cccs2)c1**

bond	radicals formed	bond dissociation enthalpy (kcal/mol)
C-C	C[C]=O + [CH2]c1cccc(-c2cccs2)c1	71.5
C-H	CC(=O)[CH]c1cccc(-c2cccs2)c1 + [H]	84.0
C-C	[CH3] + O=[C]Cc1cccc(-c2cccs2)c1	85.1
C-H	[CH2]C(=O)Cc1cccc(-c2cccs2)c1 + [H]	96.4
C-C	[CH2]C(C)=O + [c]1cccc(-c2cccs2)c1	97.2
C-H	CC(=O)Cc1[c]c(-c2cccs2)ccc1 + [H]	112.6
C-H	CC(=O)Cc1c[c]cc(-c2cccs2)c1 + [H]	112.8
C-H	CC(=O)Cc1cc[c]c(-c2cccs2)c1 + [H]	113.0
C-H	CC(=O)Cc1[c]ccc(-c2cccs2)c1 + [H]	113.1
C-H	CC(=O)Cc1cccc(-c2[c]ccs2)c1 + [H]	115.2
C-H	CC(=O)Cc1cccc(-c2c[c]cs2)c1 + [H]	115.5
C-H	CC(=O)Cc1cccc(-c2cc[c]s2)c1 + [H]	117.6
C-C	CC(=O)Cc1c[c]ccc1 + [c]1cccs1	123.7